Distorted molecules, calculated positions (pm) and forces (nN, ±0.014). Atoms in the order of the SMILES, hydrogens last

## CC(=O)N[C@H](O)CC(=O)CBr

Energy above the relaxed shape: 160 zJ

Positions:
C1 191.8 -265.1 -88.9
C2 140.8 -175.3 10.7
O3 135.3 -222.8 123.4
N4 99.4 -48.3 -14.0
C5 38.5 25.8 94.1
O6 -76.1 -38.8 144.8
C7 -5.4 163.1 45.7
C8 -111.7 146.8 -60.6
O9 -82.9 111.8 -173.2
C10 -255.3 169.2 -21.2
Br11 -279.4 358.3 16.7
H12 127.2 -337.4 -125.1
H13 291.2 -292.6 -80.9
H14 201.1 -192.8 -197.0
H15 79.6 -19.3 -108.5
H16 113.0 36.0 173.2
H17 -44.5 -123.8 178.2
H18 79.6 215.6 2.7
H19 -43.2 219.3 130.7
H20 -321.8 143.4 -102.6
H21 -278.8 115.4 70.1

Forces:
C1 0.616 7.119 -10.104
C2 -0.850 -0.106 3.216
O3 -0.542 0.664 1.814
N4 0.299 -0.418 -0.688
C5 0.026 -0.036 0.109
O6 0.000 -0.015 -0.007
C7 0.002 -0.073 -0.035
C8 -0.013 0.020 -0.073
O9 -0.010 0.009 0.049
C10 0.036 -0.005 0.027
Br11 -0.005 0.008 0.000
H12 -1.926 -2.665 0.124
H13 2.630 -1.420 1.391
H14 -0.317 -3.019 4.174
H15 0.041 -0.040 -0.004
H16 0.000 -0.025 -0.002
H17 0.017 0.008 0.010
H18 0.018 0.007 -0.003
H19 -0.003 -0.001 0.021
H20 -0.006 -0.006 -0.021
H21 -0.009 -0.005 0.001

## [N-]=[N+]=NC(=O)[C@H]1C[C@@H](CN)CO1

Energy above the relaxed shape: 61 zJ

Positions:
N1 328.2 174.4 -241.4
N2 219.7 177.2 -209.1
N3 98.8 176.3 -177.0
C4 77.7 158.7 -39.6
O5 165.1 151.0 42.5
C6 -71.9 142.2 -9.8
C7 -128.8 15.2 -65.7
C8 -119.7 -86.9 55.3
C9 -19.5 -195.6 31.2
N10 112.4 -145.2 -19.8
C11 -79.5 12.4 173.1
O12 -95.6 145.9 129.7
H13 -119.8 235.9 -53.3
H14 -77.1 -21.2 -153.3
H15 -231.6 29.8 -87.7
H16 -216.6 -123.3 75.8
H17 -57.8 -258.3 -46.2
H18 -9.8 -255.6 121.7
H19 170.0 -221.7 -48.6
H20 158.6 -98.3 50.6
H21 26.5 -7.1 196.3
H22 -136.8 -7.2 258.7

Forces:
N1 -1.827 0.220 0.308
N2 1.391 -0.410 0.238
N3 0.337 0.513 -1.492
C4 -0.606 -1.172 1.020
O5 0.384 0.322 0.259
C6 0.234 4.169 -0.632
C7 0.236 -2.016 1.565
C8 1.929 4.809 -0.449
C9 1.792 0.040 -0.165
N10 -3.914 -1.291 -1.712
C11 2.078 -2.072 -2.177
O12 -0.338 -0.976 -1.033
H13 0.682 -1.862 0.713
H14 0.228 0.036 -0.182
H15 -1.394 0.319 -0.554
H16 -1.516 -1.218 0.214
H17 -0.462 -0.970 -0.749
H18 0.151 -0.233 0.182
H19 0.289 -0.692 -0.160
H20 2.053 1.958 2.744
H21 -0.389 0.362 0.162
H22 -1.339 0.166 1.904

## CC(=O)O[C@H]1COC(=O)[C@@H]1OC(F)(F)F

Energy above the relaxed shape: 237 zJ

Positions:
C1 130.0 -295.8 122.4
C2 113.1 -141.6 141.8
O3 137.7 -87.0 239.6
O4 47.7 -91.3 36.4
C5 18.8 47.0 54.8
C6 146.1 142.8 46.1
O7 95.5 264.2 -14.4
C8 -27.2 240.3 -78.2
O9 -88.0 330.5 -120.0
C10 -51.2 92.4 -65.4
O11 -195.9 75.2 -49.0
C12 -261.6 31.9 -157.6
F13 -390.9 11.1 -131.5
F14 -244.6 92.4 -264.3
F15 -218.5 -95.4 -187.7
H16 186.7 -335.7 197.6
H17 40.2 -345.3 94.9
H18 197.5 -311.3 24.6
H19 -32.8 61.3 138.5
H20 215.8 97.2 -23.3
H21 190.1 157.5 142.2
H22 -20.2 46.2 -157.4

Forces:
C1 2.817 3.634 -7.120
C2 -2.579 -9.214 -5.218
O3 2.269 5.015 6.407
O4 0.415 1.573 -0.193
C5 5.838 -0.025 -5.835
C6 -2.475 -1.543 -1.409
O7 -0.449 -0.987 0.386
C8 4.775 -0.012 3.460
O9 -2.370 1.230 -1.851
C10 -5.173 1.117 -1.421
O11 0.256 0.700 -0.092
C12 -0.687 -7.846 4.045
F13 0.440 2.028 0.602
F14 0.433 5.366 -5.078
F15 0.808 -0.598 0.481
H16 1.306 -1.635 3.349
H17 -1.399 -0.443 0.491
H18 -2.173 0.746 3.077
H19 -3.463 1.081 5.499
H20 0.490 -0.164 0.059
H21 0.314 0.852 0.673
H22 0.611 -0.881 -0.310

## CS/C=C\OC[S@](C)=O

Energy above the relaxed shape: 1093 zJ

Positions:
C1 -343.5 -97.5 41.8
S2 -226.7 29.2 57.2
C3 -153.0 -1.1 -103.6
C4 -45.9 68.4 -119.0
O5 39.0 140.5 -45.4
C6 198.1 98.4 -47.6
S7 230.4 -55.5 3.0
C8 173.9 -51.5 141.4
O9 373.9 -21.0 -5.8
H10 -405.5 -97.7 111.4
H11 -412.8 -89.8 -41.4
H12 -302.6 -195.4 5.8
H13 -214.8 -15.1 -189.7
H14 16.7 58.7 -243.8
H15 218.8 142.0 -142.0
H16 223.6 188.3 23.0
H17 221.9 -139.0 215.6
H18 235.0 40.4 222.9
H19 68.4 -45.7 154.1

Forces:
C1 5.651 -3.322 -11.651
S2 0.732 0.174 -0.910
C3 -3.616 1.567 3.733
C4 11.335 1.188 -10.234
O5 0.225 -1.489 2.525
C6 -8.033 11.318 0.835
S7 6.642 -3.171 -16.442
C8 0.767 0.918 25.311
O9 3.104 -1.660 1.211
H10 -7.703 -1.097 11.114
H11 -0.088 1.903 -1.130
H12 0.261 0.770 2.391
H13 -0.427 -1.120 -0.322
H14 -3.535 0.232 5.036
H15 1.318 -1.707 -2.093
H16 0.321 -3.886 -0.941
H17 -2.491 2.462 -3.969
H18 -3.132 -3.058 -4.298
H19 -1.333 -0.019 -0.164

## CS[C@H](Br)CCC(C)(C)C

Energy above the relaxed shape: 25 zJ

Positions:
C1 380.3 -192.2 -221.1
S2 268.7 -207.8 -81.0
C3 178.2 -54.7 -95.8
Br4 295.0 102.7 -69.8
C5 64.3 -52.3 4.6
C6 -31.5 64.3 -16.6
C7 -152.5 68.1 77.7
C8 -237.1 189.4 39.6
C9 -107.4 82.8 222.9
C10 -237.7 -58.0 63.0
H11 452.9 -98.5 -206.1
H12 324.5 -182.2 -314.0
H13 439.0 -283.7 -224.4
H14 142.4 -42.3 -197.8
H15 106.8 -50.7 105.0
H16 10.9 -146.9 -6.9
H17 23.5 158.0 -6.3
H18 -68.3 60.7 -119.8
H19 -179.4 281.6 48.7
H20 -324.5 197.5 104.5
H21 -272.3 181.6 -63.4
H22 -50.9 -4.0 256.5
H23 -44.6 171.1 235.2
H24 -193.9 93.3 288.5
H25 -185.1 -146.6 98.2
H26 -329.4 -48.8 121.3
H27 -265.8 -74.1 -41.3

Forces:
C1 2.291 3.012 0.589
S2 0.108 0.084 -0.083
C3 0.006 0.030 -0.036
Br4 -0.025 -0.016 0.022
C5 0.003 0.017 0.003
C6 0.040 -0.013 -0.050
C7 -0.062 -0.006 0.040
C8 -0.035 0.030 -0.008
C9 -0.037 -0.012 -0.021
C10 0.019 0.012 -0.019
H11 -2.566 -3.331 -0.580
H12 0.082 0.135 0.034
H13 0.097 0.098 0.034
H14 0.004 -0.005 0.009
H15 -0.004 -0.003 0.011
H16 -0.002 -0.015 -0.002
H17 -0.007 -0.006 0.000
H18 0.002 0.002 0.028
H19 0.000 -0.015 0.000
H20 0.025 -0.005 -0.008
H21 0.012 -0.003 0.008
H22 0.017 -0.021 0.018
H23 0.014 0.021 0.009
H24 0.010 0.008 -0.014
H25 0.006 -0.018 -0.005
H26 0.003 0.010 0.011
H27 -0.004 0.006 0.013

## Cc1ccc(C(=O)CC(=O)C2CC2)cc1

Energy above the relaxed shape: 82 zJ

Positions:
C1 189.4 203.0 -382.6
C2 141.8 167.4 -237.5
C3 171.2 40.0 -191.2
C4 128.0 9.7 -61.9
C5 64.4 102.9 20.5
C6 20.6 72.0 155.1
O7 -50.9 153.0 218.4
C8 58.4 -59.6 221.0
C9 -32.3 -168.7 168.9
O10 13.4 -261.9 107.4
C11 -174.7 -155.5 197.0
C12 -257.0 -291.6 218.8
C13 -272.4 -208.6 92.5
C14 37.0 229.5 -33.1
C15 75.4 260.9 -159.9
H16 194.6 114.4 -446.7
H17 284.8 251.2 -379.7
H18 120.8 274.0 -428.5
H19 218.8 -32.0 -248.8
H20 148.5 -92.6 -19.5
H21 161.3 -88.6 199.0
H22 45.4 -49.1 324.6
H23 -205.5 -70.4 255.5
H24 -194.6 -373.5 211.1
H25 -331.2 -283.9 294.5
H26 -361.9 -155.1 79.0
H27 -225.3 -246.7 4.4
H28 -15.3 301.1 26.0
H29 54.9 359.6 -206.0

Forces:
C1 -1.922 -0.517 1.705
C2 1.944 -0.274 -4.357
C3 -2.499 2.227 3.212
C4 1.161 -2.686 1.443
C5 0.399 0.212 -2.177
C6 -2.295 2.240 3.331
O7 1.892 -2.288 -1.588
C8 0.684 0.142 -2.440
C9 0.124 0.063 0.491
O10 0.453 -1.166 -0.875
C11 -2.462 -1.562 0.266
C12 0.649 5.428 -2.173
C13 1.578 -1.313 2.163
C14 -0.277 -0.301 1.055
C15 0.100 1.468 -1.811
H16 0.055 0.273 0.454
H17 1.142 0.271 0.097
H18 -0.154 -0.070 0.018
H19 1.259 -1.672 -1.621
H20 -0.395 1.824 -0.991
H21 -0.207 0.097 -0.005
H22 -0.416 0.403 2.226
H23 -0.072 0.075 0.030
H24 1.398 -2.594 0.035
H25 -0.657 -0.255 0.568
H26 -1.354 0.925 -0.190
H27 0.164 -0.302 -0.469
H28 -0.401 0.483 0.695
H29 0.108 -1.126 0.908

## C=C(C)CN=[N+]=[N-]

Energy above the relaxed shape: 456 zJ

Positions:
C1 53.2 154.4 17.9
C2 -34.6 72.1 19.9
C3 -81.1 -25.7 142.6
C4 -49.8 -11.4 -114.1
N5 15.9 -160.3 -112.8
N6 148.5 -148.4 -104.9
N7 258.3 -146.2 -84.8
H8 75.3 199.3 121.6
H9 100.7 208.2 -67.9
H10 -53.9 -125.1 155.0
H11 -187.9 -13.4 145.7
H12 -50.7 32.4 230.0
H13 -153.2 -47.8 -127.1
H14 -14.5 38.5 -185.6

Forces:
C1 11.833 15.349 4.165
C2 -9.724 -21.040 -2.334
C3 -0.910 9.071 -0.501
C4 -5.343 -8.412 10.615
N5 4.600 3.751 0.256
N6 -8.259 0.199 0.431
N7 2.630 -0.142 -0.127
H8 0.443 -0.580 -2.621
H9 -1.008 -1.363 1.129
H10 1.474 -2.558 -1.232
H11 -1.003 -0.792 -0.134
H12 0.351 -0.562 0.458
H13 0.678 1.069 -0.390
H14 4.236 6.010 -9.715

## CC(C)[C@H](F)Cc1ccccc1

Energy above the relaxed shape: 77 zJ

Positions:
C1 -70.9 -119.8 219.9
C2 -128.5 -33.1 108.1
C3 -274.3 -5.1 139.1
C4 -122.4 -102.8 -30.4
F5 -193.0 -221.1 -27.6
C6 16.5 -131.8 -80.0
C7 99.5 -11.9 -97.3
C8 79.1 78.6 -206.1
C9 150.2 194.3 -224.2
C10 248.2 229.0 -131.9
C11 277.0 146.0 -25.2
C12 200.6 24.8 -7.0
H13 36.7 -140.1 209.8
H14 -86.1 -80.1 315.5
H15 -122.9 -222.7 220.7
H16 -70.4 61.0 101.4
H17 -321.1 63.7 62.1
H18 -339.8 -93.3 143.6
H19 -284.1 48.2 231.9
H20 -170.6 -39.8 -103.4
H21 63.3 -200.8 -8.0
H22 8.3 -185.6 -175.0
H23 -2.8 46.7 -273.7
H24 128.7 260.4 -314.0
H25 299.4 318.6 -146.7
H26 355.3 169.0 49.0
H27 225.6 -38.1 75.5

Forces:
C1 -0.014 -4.032 -2.308
C2 -0.208 -1.079 -0.430
C3 -1.762 1.834 -1.789
C4 0.650 1.336 1.019
F5 -0.283 -0.551 0.240
C6 0.358 -2.267 0.414
C7 2.340 3.764 -0.277
C8 -2.421 -3.105 0.233
C9 -0.622 1.377 -1.963
C10 -0.479 -1.418 0.334
C11 -1.176 -2.238 1.029
C12 0.747 2.045 -1.493
H13 -0.472 0.223 -0.134
H14 -0.488 1.413 2.131
H15 1.157 2.382 -0.196
H16 -0.650 -0.617 -0.114
H17 0.918 -1.204 1.047
H18 0.894 0.101 -0.041
H19 -0.021 0.243 0.921
H20 -0.668 0.608 -0.342
H21 -0.059 0.308 -0.490
H22 -0.079 0.035 0.148
H23 1.111 0.887 0.215
H24 0.517 -1.468 2.174
H25 1.455 2.033 -0.111
H26 -0.801 -0.035 -0.935
H27 0.053 -0.577 0.717